Relaxed molecules, calculated positions (Å). Atoms in the order of the SMILES, hydrogens last

## Cc1cccc(C)c1

| atom | x (Å) | y (Å) | z (Å) |
| --- | --- | --- | --- |
| C1 | -0.854 | -1.996 | 1.547 |
| C2 | -0.136 | -1.032 | 0.646 |
| C3 | 1.094 | -1.364 | 0.080 |
| C4 | 1.738 | -0.478 | -0.776 |
| C5 | 1.159 | 0.749 | -1.077 |
| C6 | -0.069 | 1.105 | -0.522 |
| C7 | -0.714 | 2.420 | -0.861 |
| C8 | -0.697 | 0.207 | 0.337 |
| H9 | -1.463 | -1.470 | 2.280 |
| H10 | -1.516 | -2.643 | 0.971 |
| H11 | -0.151 | -2.633 | 2.080 |
| H12 | 1.551 | -2.316 | 0.316 |
| H13 | 2.694 | -0.742 | -1.205 |
| H14 | 1.666 | 1.437 | -1.742 |
| H15 | -1.366 | 2.321 | -1.730 |
| H16 | -1.321 | 2.783 | -0.034 |
| H17 | 0.034 | 3.176 | -1.094 |
| H18 | -1.647 | 0.480 | 0.782 |

Bonds of each atom but hydrogen, with their lengths:
C1: C2 1.502, H9 1.089, H10 1.090, H11 1.088
C2: C1 1.502, C3 1.394, C8 1.395
C3: C2 1.394, C4 1.390, H12 1.082
C4: C3 1.390, C5 1.390, H13 1.081
C5: C4 1.390, C6 1.394, H14 1.083
C6: C5 1.394, C7 1.503, C8 1.392
C7: C6 1.503, H15 1.091, H16 1.088, H17 1.089
C8: C2 1.395, C6 1.392, H18 1.084

## C=C[C@@H](O)OC(=O)CN

| atom | x (Å) | y (Å) | z (Å) |
| --- | --- | --- | --- |
| C1 | -2.074 | 2.060 | -1.935 |
| C2 | -1.142 | 1.916 | -0.999 |
| C3 | -1.052 | 0.725 | -0.106 |
| O4 | -1.917 | -0.268 | -0.514 |
| O5 | 0.330 | 0.280 | -0.176 |
| C6 | 0.632 | -0.711 | 0.670 |
| O7 | -0.167 | -1.224 | 1.418 |
| C8 | 2.090 | -1.109 | 0.562 |
| N9 | 2.510 | -2.165 | 1.452 |
| H10 | -2.815 | 1.293 | -2.101 |
| H11 | -2.107 | 2.946 | -2.549 |
| H12 | -0.393 | 2.677 | -0.826 |
| H13 | -1.226 | 0.993 | 0.939 |
| H14 | -1.918 | -0.929 | 0.186 |
| H15 | 2.268 | -1.398 | -0.474 |
| H16 | 2.690 | -0.214 | 0.732 |
| H17 | 2.354 | -1.889 | 2.412 |
| H18 | 1.936 | -2.985 | 1.306 |

Bonds of each atom but hydrogen, with their lengths:
C1: C2 1.329, H10 1.079, H11 1.078
C2: C1 1.329, C3 1.491, H12 1.082
C3: C2 1.491, O4 1.379, O5 1.454, H13 1.093
O4: C3 1.379, H14 0.963
O5: C3 1.454, C6 1.338
C6: O5 1.338, O7 1.209, C8 1.515
O7: C6 1.209
C8: C6 1.515, N9 1.443, H15 1.090, H16 1.091
N9: C8 1.443, H17 1.011, H18 1.012

C3 [C@@H]: H13, O4, O5 clockwise seen from C2